# Geometry of C#C/C=C\C(=C)C(N)=O, C7H7NO, calculated (isolated molecules, Å, at the energy minimum)

Rotational constants (GHz): 3.811, 0.922, 0.779

16
C#C/C=C\C(=C)C(N)=O
H 1.403 -1.092 0.522
C -1.961 -0.472 -0.039
H 1.026 2.818 0.873
C 0.983 1.784 0.558
C -0.507 -0.228 0.252
O -2.836 0.185 0.491
H -3.196 -1.597 -1.172
N -2.235 -1.493 -0.900
H 0.056 -2.248 0.010
H -1.528 -1.822 -1.529
H 4.203 0.467 -0.678
C 3.272 0.835 -0.325
H -1.056 1.716 0.981
C -0.202 1.151 0.633
C 2.206 1.239 0.078
C 0.371 -1.243 0.246